Calculated conformers (isolated molecules, atoms numbered as in the SMILES, hydrogens last, ±0.4 kJ/mol)

**N#C[C@H]1[C@H]2CCCCCC[C@@]12C#CCn1cnc(NO)n1**

conformer: shape, energy above the lowest (kJ/mol)
- 1: C13-C14-N15-C16 -103°; N17-C18-N19-O20 56°; C18-N19-O20-H40 -109°, 0.0
- 2: C13-C14-N15-C16 -103°; N17-C18-N19-O20 146°; C18-N19-O20-H40 112°, 0.8
- 3: C13-C14-N15-C16 8°; N17-C18-N19-O20 146°; C18-N19-O20-H40 110°, 1.6
- 4: C13-C14-N15-C16 -103°; N17-C18-N19-O20 146°; C18-N19-O20-H40 112°, 3.3
- 5: C13-C14-N15-C16 100°; N17-C18-N19-O20 -57°; C18-N19-O20-H40 108°, 5.1

**N#C[C@H]1[C@@H]2CCCCCC[C@@]12C#CCn1cnc(NO)n1**

- 1: C13-C14-N15-C16 -90°; N17-C18-N19-O20 58°; C18-N19-O20-H40 -110°, 0.0
- 2: C13-C14-N15-C16 106°; N17-C18-N19-O20 -144°; C18-N19-O20-H40 -111°, 1.1
- 3: C13-C14-N15-C16 -9°; N17-C18-N19-O20 -55°; C18-N19-O20-H40 107°, 1.8
- 4: C13-C14-N15-C16 5°; N17-C18-N19-O20 146°; C18-N19-O20-H40 110°, 3.7

**N#C[C@H]1[C@H]2CS[C@@H](C[C@@H](O)C(=O)O[C@H]3CCC[C@@H]4CCC[C@H]43)O[C@@H]12**

- 1: S6-C7-C8-C9 -174°; C7-C8-C9-O10 61°; C8-C9-O10-H33 120°; C8-C9-C11-O12 -119°; C9-C11-O13-C14 -179°; hydrogen bond O10-H···O12 2.04 Å, 0.0
- 2: S6-C7-C8-C9 -51°; C7-C8-C9-O10 173°; C8-C9-O10-H33 127°; C8-C9-C11-O12 -121°; C9-C11-O13-C14 176°; hydrogen bond O10-H···O12 2.04 Å, 5.6
- 3: S6-C7-C8-C9 -175°; C7-C8-C9-O10 57°; C8-C9-O10-H33 155°; C8-C9-C11-O12 37°; C9-C11-O13-C14 -178°, 14.7
- 4: S6-C7-C8-C9 -170°; C7-C8-C9-O10 59°; C8-C9-O10-H33 86°; C8-C9-C11-O12 88°; C9-C11-O13-C14 177°, 15.7
- 5: S6-C7-C8-C9 -81°; C7-C8-C9-O10 47°; C8-C9-O10-H33 102°; C8-C9-C11-O12 -109°; C9-C11-O13-C14 -174°; hydrogen bond O10-H···O12 2.09 Å, 16.3

**N#C[C@H]1[C@H]2CS[C@@H](C[C@@H](O)C(=O)O[C@@H]3CCC[C@@H]4CCC[C@@H]43)O[C@H]12**

- 1: S6-C7-C8-C9 -174°; C7-C8-C9-O10 -74°; C8-C9-O10-H33 61°; C8-C9-C11-O12 -110°; C9-C11-O13-C14 -176°; hydrogen bond O10-H···O23 2.13 Å, 0.0
- 2: S6-C7-C8-C9 -177°; C7-C8-C9-O10 -77°; C8-C9-O10-H33 63°; C8-C9-C11-O12 -112°; C9-C11-O13-C14 -175°; hydrogen bond O10-H···O23 2.15 Å, 3.9
- 3: S6-C7-C8-C9 66°; C7-C8-C9-O10 -70°; C8-C9-O10-H33 69°; C8-C9-C11-O12 73°; C9-C11-O13-C14 -172°, 6.0
- 4: S6-C7-C8-C9 -172°; C7-C8-C9-O10 60°; C8-C9-O10-H33 111°; C8-C9-C11-O12 -110°; C9-C11-O13-C14 -174°; hydrogen bond O10-H···O12 2.05 Å, 6.1
- 5: S6-C7-C8-C9 -59°; C7-C8-C9-O10 164°; C8-C9-O10-H33 163°; C8-C9-C11-O12 29°; C9-C11-O13-C14 -179°; C3 on C4 equatorial; C8 on C7 axial; C3 on C24 equatorial; O13 on C14 equatorial; C19 on C18 equatorial; C21 on C22 axial, 8.1

**N#C[C@H]1C[C@H](B(O)O)OC[C@H]1N[C@H](O)c1cn[nH]n1**

- 1: C4-C5-B6-O7 -119°; C5-B6-O7-H24 -1°; C5-B6-O8-H25 2°; C10-C11-N12-C13 176°; C11-N12-C13-O14 -178°; C2 on C3 axial; B6 on C5 equatorial; N12 on C11 equatorial; hydrogen bond O7-H···O9 2.12 Å, 0.0
- 2: C4-C5-B6-O7 -118°; C5-B6-O7-H24 -2°; C5-B6-O8-H25 3°; C10-C11-N12-C13 -180°; C11-N12-C13-O14 178°; C2 on C3 axial; B6 on C5 equatorial; N12 on C11 equatorial; hydrogen bond O7-H···O9 2.12 Å, 5.3
- 3: C4-C5-B6-O7 88°; C5-B6-O7-H24 6°; C5-B6-O8-H25 178°; C10-C11-N12-C13 -178°; C11-N12-C13-O14 175°; C2 on C3 axial; B6 on C5 equatorial; N12 on C11 equatorial, 10.7
- 4: C4-C5-B6-O7 130°; C5-B6-O7-H24 180°; C5-B6-O8-H25 -177°; C10-C11-N12-C13 -80°; C11-N12-C13-O14 -72°; C2 on C3 axial; B6 on C5 equatorial; N12 on C11 equatorial, 21.2
- 5: C4-C5-B6-O7 -17°; C5-B6-O7-H24 -179°; C5-B6-O8-H25 177°; C10-C11-N12-C13 -76°; C11-N12-C13-O14 66°; C2 on C3 axial; B6 on C5 equatorial; N12 on C11 equatorial, 24.4

**N#C[C@H]1C[C@H](B(O)O)OC[C@@H]1N[C@H](O)c1cn[nH]n1**

- 1: C4-C5-B6-O7 -127°; C5-B6-O7-H24 0°; C5-B6-O8-H25 179°; C10-C11-N12-C13 93°; C11-N12-C13-O14 -61°; C2 on C3 axial; B6 on C5 equatorial; N12 on C11 axial; hydrogen bond O7-H···O9 2.14 Å; hydrogen bond O14-H···N19 2.15 Å, 0.0
- 2: C4-C5-B6-O7 52°; C5-B6-O7-H24 179°; C5-B6-O8-H25 1°; C10-C11-N12-C13 130°; C11-N12-C13-O14 67°; C2 on C3 axial; B6 on C5 equatorial; N12 on C11 axial; hydrogen bond O8-H···O9 2.14 Å, 20.0
- 3: C4-C5-B6-O7 -119°; C5-B6-O7-H24 -2°; C5-B6-O8-H25 2°; C10-C11-N12-C13 98°; C11-N12-C13-O14 -53°; C2 on C3 axial; B6 on C5 equatorial; N12 on C11 axial; hydrogen bond O7-H···O9 2.13 Å, 28.0
- 4: C4-C5-B6-O7 -143°; C5-B6-O7-H24 -176°; C5-B6-O8-H25 175°; C10-C11-N12-C13 107°; C11-N12-C13-O14 66°; C2 on C3 equatorial; B6 on C5 axial; N12 on C11 equatorial, 48.2